Reaction enthalpies from bond strengths, computed (isolated molecules, 298.15 K, bond dissociation enthalpies in kJ/mol, machine-learned potential, ±2 kJ/mol)

OCc1ccc2cc(O)oc2c1 + ammonia (N) → NCc1ccc2cc(O)oc2c1 + water (O)
Broken: C-O in OCc1ccc2cc(O)oc2c1 336.7, N-H in ammonia (N) 448.6
Formed: C-N in NCc1ccc2cc(O)oc2c1 302.7, O-H in water (O) 496.4
ΔH = 785.3 - 799.1 = -13.8 kJ/mol